Proton affinities (computed, gas phase, 298.15 K, ±2 kJ/mol):

CCc1csc(C(F)(F)F)n1:

ion formed: atom; proton affinity (kJ/mol)
CCc1csc(C(F)(F)F)[nH+]1: N; 879

Cc1nnn(B(O)O)n1:

Cc1nn(B(O)O)n[nH+]1: N; 899
Cc1nnn(B(O)O)[nH+]1: N; 862
Cc1n[nH+]n(B(O)O)n1: N; 859

C=CC(OC(=O)CBr)c1ccc(F)cc1:

C=CC(OC(=[OH+])CBr)c1ccc(F)cc1: O; 839

CSc1cccc(C(=O)NCC(C)C)c1:

CSc1cccc(C(=[OH+])NCC(C)C)c1: O; 925
C[SH+]c1cccc(C(=O)NCC(C)C)c1: S; 845

CS(=O)(=O)c1cccc(C(=O)NCCO)c1:

CS(=O)(=O)c1cccc(C(=[OH+])NCCO)c1: O; 919
CS(=O)(=[OH+])c1cccc(C(=O)NCCO)c1: O; 842

COC(=O)CN=CCCO:

COC(=O)C[NH+]=CCCO: N; 957
COC(=[OH+])CN=CCCO: O; 890

C#CCC1C(=O)NC(=O)C1Cl:

C#CCC1C(=[OH+])NC(=O)C1Cl: O; 823
C#CCC1C(=O)NC(=[OH+])C1Cl: O; 814